## Computed tautomers (isolated molecules, 298.15 K, ±0.016 eV)

{"tautomer_a": "O=C(CBr)NCS", "tautomer_b": "OC(=CBr)NCS", "delta_h_a_to_b_ev": 1.082, "delta_g_a_to_b_ev": 1.087, "b_at_equilibrium": "<1"}
{"tautomer_a": "O=C(CBr)NCS", "tautomer_b": "OC(CBr)=NCS", "delta_h_a_to_b_ev": 0.655, "delta_g_a_to_b_ev": 0.666, "b_at_equilibrium": "<1"}
{"tautomer_a": "COC(=O)C(C)=NO", "tautomer_b": "COC(=O)C(C)N=O", "delta_h_a_to_b_ev": 0.754, "delta_g_a_to_b_ev": 0.737, "b_at_equilibrium": "<1"}
{"tautomer_a": "CCCNCNC(C)=O", "tautomer_b": "CCCNCN=C(C)O", "delta_h_a_to_b_ev": 0.425, "delta_g_a_to_b_ev": 0.466, "b_at_equilibrium": "<1"}
{"tautomer_a": "CCCNCNC(C)=O", "tautomer_b": "C=C(O)NCNCCC", "delta_h_a_to_b_ev": 1.073, "delta_g_a_to_b_ev": 1.097, "b_at_equilibrium": "<1"}
{"tautomer_a": "CCC(=O)CF", "tautomer_b": "CCC(O)=CF", "delta_h_a_to_b_ev": 0.420, "delta_g_a_to_b_ev": 0.447, "b_at_equilibrium": "<1"}
{"tautomer_a": "CCC(=O)CF", "tautomer_b": "CC=C(O)CF", "delta_h_a_to_b_ev": 0.457, "delta_g_a_to_b_ev": 0.450, "b_at_equilibrium": "<1"}
{"tautomer_a": "O=P(O)(O)OC=CS", "tautomer_b": "O=P(O)(O)OCC=S", "delta_h_a_to_b_ev": 0.052, "delta_g_a_to_b_ev": 0.118, "b_at_equilibrium": 1}
{"tautomer_a": "Oc1ccc(F)nc1", "tautomer_b": "O=C1C=CC(F)=NC1", "delta_h_a_to_b_ev": 0.665, "delta_g_a_to_b_ev": 0.634, "b_at_equilibrium": "<1"}